Computed conformers of CN(c1cnnc2cc3ccccc3cc12)P(C)C (isolated molecules, atoms numbered as in the SMILES, hydrogens last, machine-learned potential, ±0.004 eV)

conformer	shape	ΔE (eV)
1	C1-N2-C3-C4 -23°; C1-N2-P17-C18 38°	0.000
2	C1-N2-C3-C4 62°; C1-N2-P17-C18 168°	0.062
3	C1-N2-C3-C4 112°; C1-N2-P17-C18 -41°	0.070